Geometry, calculated (isolated molecules, Å, at the energy minimum):

21
C8H8F4Si
C 0.5749 -0.0015 0.5442
H -1.6835 -1.2305 -1.4816
Si -1.7632 0.1349 -0.9387
H 0.3929 -2.1118 0.8929
C 1.0692 -1.3020 0.6524
C -0.8958 0.2788 0.7078
C 3.2704 -0.5303 0.1657
H 3.5186 1.5609 -0.1883
H -1.3504 -0.4263 1.4053
C 2.4191 -1.5770 0.4666
C -3.6302 0.5065 -0.6625
C 1.4671 1.0257 0.2342
H 1.1027 2.0412 0.1461
F 4.5773 -0.7855 -0.0109
C 2.8205 0.7711 0.0447
F -4.3599 0.4264 -1.7888
F -3.8257 1.7438 -0.1616
F -4.1829 -0.3527 0.2189
H 2.8109 -2.5790 0.5559
H -1.0591 1.2810 1.1071
H -1.2729 1.1263 -1.9092

Structure: Fc1ccc(C[SiH2]C(F)(F)F)cc1

23
C9H11FOSi
H -3.5523 -1.7836 -1.5792
H -0.1388 3.1669 -1.2644
C 1.3260 -1.1090 -0.0615
C 1.1391 0.3601 0.1974
H 1.9562 0.3100 2.1813
H 2.1711 -1.5004 0.5067
H -2.0753 -0.3582 -0.2162
C 0.5444 1.1784 -0.7661
C 1.2797 2.2766 1.6817
C -1.6693 -1.3152 -0.5303
F 0.4727 4.3559 0.9451
O -1.5095 -1.4053 -1.9766
H -2.4263 -3.2199 -1.3716
H -0.1177 -3.4784 -0.0124
H 1.5577 2.7242 2.6242
C 0.6902 3.0513 0.7010
C 1.4978 0.9281 1.4205
H 0.2482 0.7520 -1.7158
H 1.5324 -1.2870 -1.1183
H -0.4630 -1.9693 1.8475
C 0.3178 2.5280 -0.5234
C -2.5556 -2.1448 -1.3604
Si -0.2256 -2.0603 0.3907

Structure: Fc1ccc(C[SiH2][C@@H]2CO2)cc1

21
C8H10ClFSi
H -0.3611 -0.4509 -2.1706
H -0.6045 -1.9892 1.1212
H -2.7494 -1.2564 2.1314
C 1.7477 -0.1167 -1.8061
C -1.3400 1.7791 1.5734
C -0.8037 -0.9317 1.2384
C -0.1435 1.3633 1.0039
H 2.8920 0.1438 0.6583
H 0.6610 -1.8556 -2.5058
C 0.6057 -0.7710 -2.5495
H 1.6852 0.9681 -1.9180
H 2.7012 -0.4253 -2.2394
H -1.5708 2.8237 1.7197
C -2.2511 0.8133 1.9636
H 0.5724 2.1167 0.6996
Si 1.7429 -0.5349 0.0251
Cl 0.6192 -0.3497 -4.2942
C 0.1502 0.0048 0.8241
F -3.4092 1.2053 2.5145
C -2.0103 -0.5386 1.8085
H 1.8661 -1.9983 0.2018

Structure: Fc1ccc([SiH2]CCCl)cc1

14
C4H7NOSi
H 2.0379 0.0704 0.1258
H 0.0026 -1.6859 -1.3664
C 1.0041 0.1924 0.4537
C 0.3621 1.4176 -1.6151
O -2.0538 -0.1247 1.3043
H -2.4958 -1.9251 0.5501
C 0.4099 1.4733 -0.1533
H 1.0267 0.3089 1.5386
H 0.6422 -2.5238 0.7981
H -0.6014 1.6315 0.2185
N 0.3343 1.3384 -2.7684
Si 0.0586 -1.3764 0.0742
H 1.0040 2.3417 0.1293
C -1.7314 -1.1383 0.7105

Structure: N#CCC[SiH2]C=O